Computed positions (Å) and forces (kcal/mol/Å, ±0.2), distorted molecules. Atoms in the order of the SMILES, hydrogens last

Cc1ccc(C[C@@H](C(=O)O)[C@@H]2CO2)cc1

Energy above the relaxed shape: 10.4 kcal/mol

Positions:
C1 2.754 -3.584 1.049
C2 1.836 -2.398 1.003
C3 2.285 -1.110 1.044
C4 1.424 0.005 0.981
C5 0.044 -0.199 0.905
C6 -0.885 0.959 0.825
C7 -0.968 1.508 -0.590
C8 -1.607 0.427 -1.557
O9 -2.637 -0.116 -1.333
O10 -0.864 0.221 -2.664
C11 -1.845 2.742 -0.665
C12 -1.543 3.847 -1.574
O13 -1.235 3.909 -0.180
C14 -0.423 -1.558 0.822
C15 0.460 -2.544 0.884
H16 2.409 -4.413 0.504
H17 2.887 -3.868 2.088
H18 3.763 -3.257 0.651
H19 3.350 -0.896 1.164
H20 1.837 1.012 1.067
H21 -0.549 1.800 1.447
H22 -1.888 0.696 1.134
H23 -0.002 1.713 -1.001
H24 -1.306 -0.477 -3.199
H25 -2.861 2.570 -0.385
H26 -0.666 3.788 -2.197
H27 -2.340 4.492 -1.923
H28 -1.486 -1.674 0.772
H29 0.058 -3.581 0.822

Forces:
C1 38.2 44.0 10.3
C2 -6.6 -4.9 -10.0
C3 23.4 36.8 4.5
C4 -8.6 -13.0 7.5
C5 12.5 -23.5 -1.8
C6 0.3 16.1 -2.1
C7 -30.3 -24.7 -35.6
C8 34.8 35.2 18.1
O9 -26.6 -17.1 2.8
O10 -6.2 -11.1 -7.0
C11 18.3 -16.0 -10.9
C12 2.0 -3.4 -1.2
O13 -2.8 15.5 10.3
C14 -16.6 96.0 7.3
C15 5.9 -94.4 -3.4
H16 -12.1 -22.4 -17.0
H17 3.5 -5.8 3.1
H18 -24.4 -13.5 10.4
H19 -5.4 -4.6 -3.2
H20 -3.4 -6.8 -2.3
H21 -0.4 -7.5 0.3
H22 -5.8 -3.7 4.0
H23 16.2 7.7 -0.8
H24 5.8 14.2 12.1
H25 -14.7 1.5 7.0
H26 1.3 -1.7 -4.5
H27 0.5 0.7 3.0
H28 -7.9 -10.5 -3.0
H29 9.1 16.9 2.0

Bond to hydrogen, length, relaxed length, force on H away from its neighbour:
C1–H16 1.050 1.088 30.5
C1–H17 1.085 1.091 4.9
C1–H18 1.133 1.088 -29.3
C3–H19 1.093 1.082 -6.5
C4–H20 1.092 1.083 -7.7
C6–H21 1.099 1.091 -5.7
C6–H22 1.082 1.091 7.4
C7–H23 1.070 1.091 16.4
O10–H24 0.984 0.967 -19.3
C11–H25 1.068 1.084 15.6
C12–H26 1.077 1.083 3.8
C12–H27 1.083 1.082 -0.9
C14–H28 1.070 1.083 9.1
C15–H29 1.114 1.083 -19.1

CC(=O)C/C=C\C=C/C=O

Energy above the relaxed shape: 6.2 kcal/mol

Positions:
C1 -1.724 2.022 -1.604
C2 -1.800 0.710 -0.872
O3 -2.043 -0.334 -1.435
C4 -1.530 0.747 0.625
C5 -0.042 1.059 0.916
C6 0.894 0.043 0.784
C7 0.643 -1.330 0.388
C8 1.567 -2.309 0.278
C9 2.998 -2.153 0.550
O10 3.790 -3.065 0.433
H11 -1.807 1.859 -2.674
H12 -0.785 2.526 -1.372
H13 -2.533 2.671 -1.266
H14 -1.867 -0.198 1.044
H15 -2.111 1.552 1.074
H16 0.231 1.982 1.173
H17 1.909 0.342 1.005
H18 -0.380 -1.582 0.138
H19 1.268 -3.300 -0.036
H20 3.348 -1.160 0.873

Forces:
C1 -0.2 0.3 -0.3
C2 2.4 0.0 1.6
O3 -0.3 0.4 0.6
C4 14.6 17.7 4.5
C5 -23.7 -144.6 -39.0
C6 -16.0 43.2 8.7
C7 -5.3 5.3 0.6
C8 0.8 1.1 0.5
C9 1.2 -0.3 -0.1
O10 -0.8 0.6 0.2
H11 0.0 0.1 0.1
H12 -0.1 0.0 -0.2
H13 0.0 0.0 -0.1
H14 4.8 0.4 1.6
H15 -4.3 -0.4 -0.8
H16 24.3 79.7 22.6
H17 3.1 -3.1 -0.2
H18 -0.2 -0.1 -0.2
H19 -0.2 0.2 0.0
H20 -0.2 -0.5 -0.1

Bond to hydrogen, length, relaxed length, force on H away from its neighbour:
C1–H11 1.086 1.086 -0.1
C1–H12 1.091 1.091 -0.1
C1–H13 1.091 1.091 0.0
C4–H14 1.087 1.087 -1.2
C4–H15 1.090 1.090 1.7
C5–H16 0.996 1.083 86.3
C6–H17 1.081 1.081 2.0
C7–H18 1.083 1.083 0.3
C8–H19 1.082 1.082 -0.1
C9–H20 1.101 1.101 -0.5

CS(=O)(=O)[C@@H]1CC[C@@H](c2ccc(Cl)cc2)C1=O

Energy above the relaxed shape: 168.4 kcal/mol

Positions:
C1 3.851 -1.463 -0.417
S2 2.412 -2.402 0.109
O3 2.900 -3.414 0.849
O4 1.675 -2.638 -1.194
C5 1.401 -1.061 0.905
C6 0.246 -1.915 1.598
C7 -1.100 -0.914 1.326
C8 -0.626 -0.251 0.057
C9 -1.415 0.867 -0.295
C10 -2.191 1.577 0.533
C11 -2.886 2.869 0.251
C12 -2.684 3.384 -1.054
Cl13 -3.603 4.803 -1.619
C14 -1.915 2.637 -2.217
C15 -1.302 1.411 -1.638
C16 0.822 -0.213 0.031
O17 1.514 0.673 -0.707
H18 4.341 -2.259 -0.939
H19 3.596 -0.429 -0.973
H20 4.518 -1.335 0.352
H21 1.987 -0.558 1.743
H22 -0.042 -2.758 0.868
H23 0.255 -2.170 2.442
H24 -1.973 -1.269 1.452
H25 -0.832 -0.131 2.131
H26 -0.768 -1.034 -0.732
H27 -2.453 1.227 1.534
H28 -3.558 3.278 0.932
H29 -1.570 3.161 -2.908
H30 -0.641 0.905 -2.193

Forces:
C1 -47.3 32.3 -46.6
S2 -48.2 171.3 -206.1
O3 31.9 -122.4 107.4
O4 27.0 1.0 84.6
C5 49.2 -137.9 153.0
C6 -85.4 93.5 -349.0
C7 253.5 76.0 48.8
C8 -45.4 -81.8 -14.2
C9 -18.0 90.7 -89.3
C10 -67.5 64.0 53.8
C11 65.8 -59.8 -88.7
C12 3.5 -35.2 -47.0
Cl13 14.1 -13.7 13.4
C14 -64.8 -129.6 305.4
C15 -58.9 87.6 11.9
C16 50.1 200.6 -147.1
O17 -72.8 -96.1 76.3
H18 5.4 -1.2 -32.4
H19 11.5 -65.0 25.5
H20 25.7 18.5 55.1
H21 -8.2 -11.5 -31.2
H22 20.8 16.6 30.6
H23 23.0 -84.6 283.1
H24 -140.8 -62.6 9.4
H25 -27.1 -22.2 -18.6
H26 -1.4 4.0 1.0
H27 10.3 -1.8 -4.5
H28 -18.1 16.9 22.7
H29 59.6 91.6 -150.7
H30 52.5 -39.0 -56.8

Bond to hydrogen, length, relaxed length, force on H away from its neighbour:
C1–H18 1.071 1.088 19.2
C1–H19 1.201 1.086 -70.2
C1–H20 1.026 1.087 60.3
C5–H21 1.140 1.090 -32.2
C6–H22 1.152 1.090 -36.7
C6–H23 0.882 1.085 295.7
C7–H24 0.951 1.087 153.9
C7–H25 1.155 1.092 -34.3
C8–H26 1.121 1.099 -3.3
C10–H27 1.092 1.081 -6.0
C11–H28 1.040 1.079 33.2
C14–H29 0.933 1.080 185.0
C15–H30 1.000 1.081 85.9

CC#Cc1cc(CCl)no1

Energy above the relaxed shape: 84.1 kcal/mol

Positions:
C1 2.982 -2.107 1.767
C2 2.228 -1.372 1.024
C3 1.216 -0.709 0.430
C4 0.156 0.044 -0.150
C5 -1.046 0.282 -0.047
C6 -1.534 1.139 -1.046
C7 -2.818 1.595 -1.360
Cl8 -3.519 2.494 -0.058
N9 -0.532 1.446 -1.920
O10 0.690 0.754 -1.353
H11 3.328 -2.995 1.210
H12 2.736 -2.463 2.623
H13 4.039 -1.456 1.947
H14 -1.588 -0.105 0.769
H15 -2.727 2.378 -2.186
H16 -3.544 0.821 -1.625

Forces:
C1 236.5 -28.6 -34.3
C2 -292.0 205.1 -181.1
C3 132.5 -96.3 98.4
C4 246.6 -3.3 -94.8
C5 -179.8 18.5 51.3
C6 123.2 -13.6 -51.0
C7 -57.7 47.2 -57.9
Cl8 -16.8 15.9 33.8
N9 9.3 -32.4 59.4
O10 -81.1 2.2 20.5
H11 4.0 4.1 -0.3
H12 -53.4 -39.0 131.6
H13 -54.2 -40.7 -5.1
H14 -21.6 -6.2 14.6
H15 -3.5 -34.5 17.0
H16 8.1 1.6 -2.2

Bond to hydrogen, length, relaxed length, force on H away from its neighbour:
C1–H11 1.104 1.088 -1.9
C1–H12 0.959 1.088 145.6
C1–H13 1.254 1.088 -67.5
C5–H14 1.053 1.073 24.7
C7–H15 1.142 1.084 -36.2
C7–H16 1.094 1.086 -6.0

COC(=O)/C=[N+](/C)[O-]

Energy above the relaxed shape: 172.2 kcal/mol

Positions:
C1 1.984 2.122 -0.805
O2 1.337 0.783 -0.660
C3 0.470 0.940 0.522
O4 0.558 1.605 1.454
C5 -0.617 -0.357 0.686
N6 -0.835 -1.141 -0.234
C7 -1.965 -2.069 0.111
O8 -0.429 -1.224 -1.307
H9 2.189 2.098 -1.788
H10 1.592 3.086 -0.553
H11 2.814 1.891 0.072
H12 -0.930 -0.171 1.700
H13 -1.303 -3.206 0.097
H14 -2.014 -2.165 1.081
H15 -2.494 -2.098 -0.467

Forces:
C1 63.7 -65.5 119.5
O2 -82.0 75.2 67.1
C3 -19.8 -179.0 -99.3
O4 19.5 80.1 52.1
C5 118.1 187.6 69.4
N6 -141.5 -74.9 97.4
C7 520.8 -88.5 343.5
O8 77.2 -8.0 -177.4
H9 42.2 2.7 -71.1
H10 -36.9 -2.1 11.5
H11 -22.2 34.3 -68.0
H12 -23.7 -28.1 -4.3
H13 -42.7 64.2 -18.7
H14 -44.2 15.2 114.3
H15 -428.3 -13.1 -436.0

Bond to hydrogen, length, relaxed length, force on H away from its neighbour:
C1–H9 1.004 1.084 78.1
C1–H10 1.071 1.087 14.3
C1–H11 1.229 1.086 -69.9
C5–H12 1.077 1.075 -2.0
C7–H13 1.316 1.085 -76.8
C7–H14 0.976 1.085 114.3
C7–H15 0.784 1.085 610.9

Nc1ccc([C@@H]2CC[C@@H]([C@H]3CO3)C2=O)cc1

Energy above the relaxed shape: 26.6 kcal/mol

Positions:
N1 5.383 -0.251 0.884
C2 4.002 -0.273 0.665
C3 3.481 -0.670 -0.564
C4 2.105 -0.747 -0.756
C5 1.212 -0.435 0.266
C6 -0.277 -0.505 0.080
C7 -0.821 -0.944 -1.278
C8 -2.293 -0.523 -1.237
C9 -2.261 0.851 -0.571
C10 -3.472 1.259 0.221
C11 -4.809 0.754 -0.078
O12 -4.062 0.239 1.031
C13 -1.022 0.809 0.328
O14 -0.715 1.680 1.104
C15 1.744 -0.046 1.499
C16 3.113 0.034 1.697
H17 5.756 0.576 1.828
H18 5.927 -0.110 0.048
H19 4.152 -0.926 -1.373
H20 1.736 -1.063 -1.723
H21 -0.700 -1.181 0.836
H22 -0.308 -0.400 -2.075
H23 -0.689 -2.008 -1.461
H24 -2.859 -1.212 -0.608
H25 -2.751 -0.504 -2.224
H26 -2.063 1.631 -1.315
H27 -3.380 2.214 0.725
H28 -4.943 0.057 -0.896
H29 -5.675 1.344 0.193
H30 1.076 0.209 2.308
H31 3.499 0.335 2.662

Forces:
N1 32.0 62.5 90.4
C2 1.9 7.4 5.8
C3 0.9 0.0 -1.2
C4 -0.7 -0.6 0.6
C5 0.5 0.1 -0.3
C6 0.2 0.3 -0.1
C7 0.3 -0.4 -0.9
C8 -0.4 -0.5 0.2
C9 -0.2 0.6 -0.4
C10 -0.2 -0.2 -0.1
C11 -0.1 0.8 0.6
O12 -0.2 -0.2 -0.1
C13 0.5 1.2 1.1
O14 -0.3 -1.0 -0.9
C15 0.3 -0.7 -0.5
C16 -1.8 -0.7 0.2
H17 -37.4 -76.2 -96.0
H18 3.6 7.3 1.3
H19 0.1 0.2 -0.5
H20 0.3 0.0 0.3
H21 -0.1 -0.2 0.3
H22 -0.2 -0.1 0.4
H23 -0.2 0.2 0.2
H24 0.1 0.2 -0.1
H25 0.2 0.1 0.0
H26 0.0 -0.2 0.2
H27 0.0 0.1 0.0
H28 0.0 -0.2 -0.1
H29 0.4 -0.4 -0.3
H30 -0.3 0.1 0.4
H31 0.6 0.5 -0.4

Bond to hydrogen, length, relaxed length, force on H away from its neighbour:
N1–H17 1.309 1.007 -128.0
N1–H18 1.007 1.007 1.9
C3–H19 1.082 1.082 0.4
C4–H20 1.082 1.082 -0.4
C6–H21 1.099 1.099 0.4
C7–H22 1.093 1.093 -0.4
C7–H23 1.088 1.088 -0.3
C8–H24 1.091 1.091 -0.2
C8–H25 1.088 1.088 -0.1
C9–H26 1.096 1.096 -0.3
C10–H27 1.084 1.084 0.1
C11–H28 1.083 1.083 0.2
C11–H29 1.082 1.082 -0.6
C15–H30 1.080 1.080 0.5
C16–H31 1.082 1.082 0.0